## Heats of reaction (computed, isolated molecules, 298.15 K, ±0.03 eV)

{"reaction": "COC(=O)CC(N)(C#N)CCl + ClCl -> COC(=O)C(Cl)C(N)(C#N)CCl + Cl", "type": "chlorination of a saturated carbon", "delta_h_ev": -1.051}
{"reaction": "COC(=O)CC(N)(C#N)CCl + ClCl -> COC(=O)CC(N)(C#N)C(Cl)Cl + Cl", "type": "chlorination of a saturated carbon", "delta_h_ev": -1.095}
{"reaction": "COC(=O)CC(N)(C#N)CCl + C -> CC(N)(C#N)CCl + COC(C)=O", "type": "exchange of groups with methane", "delta_h_ev": 0.010}
{"reaction": "COC(=O)CC(N)(C#N)CCl + O -> CO + N#CC(N)(CCl)CC(=O)O", "type": "hydrolysis of the C(=O)-O bond", "delta_h_ev": 0.186}
{"reaction": "COC(=O)CC(N)(C#N)c1ccc(N)cc1 + O -> CO + N#CC(N)(CC(=O)O)c1ccc(N)cc1", "type": "hydrolysis of the C(=O)-O bond", "delta_h_ev": 0.227}
{"reaction": "COC(=O)CC(N)(C#N)c1ccc(N)cc1 + O[N+](=O)[O-] -> COC(=O)CC(N)(C#N)c1ccc(N)cc1[N+](=O)[O-] + O", "type": "nitration of the aromatic ring with nitric acid", "delta_h_ev": -1.037}
{"reaction": "COC(=O)CC(N)(C#N)c1ccc(N)cc1 + C -> C#N + COC(=O)CC(C)(N)c1ccc(N)cc1", "type": "exchange of groups with methane", "delta_h_ev": 0.335}
{"reaction": "COC(=O)CC(N)(C#N)c1ccc(N)cc1 + O -> COC(=O)CC(N)(C(N)=O)c1ccc(N)cc1", "type": "addition of water to the C≡N bond", "delta_h_ev": -0.832}